**Calculated isomers (isolated molecules, 298.15 K)**

**C8H13N (±0.008 eV)**

{"isomer": "C=CC/C(=N\\C)C(=C)C", "relative_enthalpy_ev": 0.000}
{"isomer": "C=CC/C(=N/C)C(=C)C", "relative_enthalpy_ev": 0.109}

**C11H13N3O2S (±0.012 eV)**

{"isomer": "C/C=C/n1cc2ncc(S(C)(=O)=O)cc2c1N", "relative_enthalpy_ev": 0.000}
{"isomer": "C/C=C\\n1cc2ncc(S(C)(=O)=O)cc2c1N", "relative_enthalpy_ev": 0.047}

**C7H10F3NO2 (±0.01 eV)**

{"isomer": "O=C(O)[C@@H]1CCC[C@@H](C(F)(F)F)N1", "relative_enthalpy_ev": 0.000}
{"isomer": "O=C(O)[C@@H]1CCC[C@H](C(F)(F)F)N1", "relative_enthalpy_ev": 0.021}

**C7H15N2O2P (±0.02 eV)**

{"isomer": "CC(=O)NCNC(=O)CP(C)C", "relative_enthalpy_ev": 0.000}
{"isomer": "CN(CC(N)=O)C(=O)CP(C)C", "relative_enthalpy_ev": 0.276}
{"isomer": "CC(=O)NCN(C=O)CP(C)C", "relative_enthalpy_ev": 0.542}
{"isomer": "CN(C)CC(=O)O/N=C/P(C)C", "relative_enthalpy_ev": 3.288}

**C5H10O2 (±0.014 eV)**

{"isomer": "OC1CCOCC1", "relative_enthalpy_ev": 0.000}
{"isomer": "C=CCCC(O)O", "relative_enthalpy_ev": 0.128}
{"isomer": "CO[C@@H](C)CC=O", "relative_enthalpy_ev": 0.379}
{"isomer": "CCCOCC=O", "relative_enthalpy_ev": 0.483}
{"isomer": "C=CC[C@@H](O)OC", "relative_enthalpy_ev": 0.545}
{"isomer": "CC/C=C\\OCO", "relative_enthalpy_ev": 0.576}
{"isomer": "OOC1CCCC1", "relative_enthalpy_ev": 2.249}
{"isomer": "C=CC[C@@H](C)OO", "relative_enthalpy_ev": 2.830}

**C3H5FOS (±0.007 eV)**

{"isomer": "CS[C@@H]1O[C@H]1F", "relative_enthalpy_ev": 0.000}
{"isomer": "CS[C@@H]1O[C@@H]1F", "relative_enthalpy_ev": 0.058}

**C10H17NO2S (±0.01 eV)**

{"isomer": "C1CN[C@@H]2[C@@H](C1)CO[C@@H]1CSCO[C@@H]21", "relative_enthalpy_ev": 0.000}
{"isomer": "C1CN[C@@H]2[C@H](C1)CO[C@@H]1CSCO[C@H]21", "relative_enthalpy_ev": 0.178}
{"isomer": "C1CN[C@@H]2[C@@H](C1)CO[C@H]1CSCO[C@H]21", "relative_enthalpy_ev": 0.262}
{"isomer": "C1CN[C@@H]2[C@@H](C1)CO[C@H]1CSCO[C@@H]21", "relative_enthalpy_ev": 0.302}

**C13H22O3 (±0.011 eV)**

{"isomer": "CO[C@@]12C[C@@H](C(C)=O)CO[C@H]1CCC[C@@H]2C", "relative_enthalpy_ev": 0.000}
{"isomer": "CO[C@@]12C[C@@H](C(C)=O)CO[C@H]1CCC[C@H]2C", "relative_enthalpy_ev": 0.037}
{"isomer": "CO[C@@]12C[C@H](C(C)=O)CO[C@@H]1CCC[C@@H]2C", "relative_enthalpy_ev": 0.049}
{"isomer": "CO[C@@]12C[C@H](C(C)=O)CO[C@@H]1CCC[C@H]2C", "relative_enthalpy_ev": 0.141}